# Bond lengths and angles of CC/C(O)=C/C(=O)OC (calculated, isolated molecules, atoms numbered as in the SMILES, hydrogens last)

bond	length (Å)
C1-C2	1.528
C2-C3	1.492
C3-O4	1.332
C3=C5	1.356
C5-C6	1.446
C6=O7	1.227
C6-O8	1.337
O8-C9	1.431

angle	value (degrees)
C1-C2-C3	111.5
C2-C3-O4	113.3
C2-C3-C5	123.6
O4-C3-C5	123.1
C3-C5-C6	120.1
C5-C6-O7	124.6
C5-C6-O8	113.3
O7-C6-O8	122.0
C6-O8-C9	114.8